## Conformers, computed (gas phase, atoms numbered as in the SMILES, hydrogens last, machine-learned potential, ±0.004 eV)

### CC(=O)NC(=O)C(=O)[N+](=O)[O-]

conformer,shape,relative energy (eV)
1,C1-C2-N4-C5 177°; C2-N4-C5-O6 -178°; N4-C5-C7-O8 106°; C5-C7-N9-O10 3°,0.000
2,C1-C2-N4-C5 0°; C2-N4-C5-O6 0°; N4-C5-C7-O8 -1°; C5-C7-N9-O10 -89°,0.053
3,C1-C2-N4-C5 -180°; C2-N4-C5-O6 1°; N4-C5-C7-O8 -1°; C5-C7-N9-O10 92°,0.237

### CC(=O)NC(=O)C(=O)[SiH3]

conformer,shape,relative energy (eV)
1,C1-C2-N4-C5 1°; C2-N4-C5-O6 0°; N4-C5-C7-O8 0°,0.000
2,C1-C2-N4-C5 -180°; C2-N4-C5-O6 0°; N4-C5-C7-O8 0°,0.182
3,C1-C2-N4-C5 -178°; C2-N4-C5-O6 -175°; N4-C5-C7-O8 106°,0.238

### CC(=O)NC(=O)C(=O)c1ccc(N)cc1

conformer,shape,relative energy (eV)
1,C1-C2-N4-C5 2°; C2-N4-C5-O6 0°; N4-C5-C7-O8 -10°; C5-C7-C9-C10 170°; C11-C12-N13-H22 -23°,0.000
2,C1-C2-N4-C5 178°; C2-N4-C5-O6 -1°; N4-C5-C7-O8 8°; C5-C7-C9-C10 -173°; C11-C12-N13-H22 -23°; hydrogen bond N4-H···O8 2.04 Å,0.177

### CC(=O)OC(=O)C(=O)C(C)=O

conformer,shape,relative energy (eV)
1,C1-C2-O4-C5 177°; C2-O4-C5-O6 175°; O4-C5-C7-O8 116°; C5-C7-C9-C10 173°,0.000
2,C1-C2-O4-C5 179°; C2-O4-C5-O6 179°; O4-C5-C7-O8 110°; C5-C7-C9-C10 174°,0.000
3,C1-C2-O4-C5 -40°; C2-O4-C5-O6 -18°; O4-C5-C7-O8 106°; C5-C7-C9-C10 176°,0.154
4,C1-C2-O4-C5 -165°; C2-O4-C5-O6 -146°; O4-C5-C7-O8 44°; C5-C7-C9-C10 29°,0.159